Proton affinities, calculated (gas phase, 298.15 K, machine-learned potential, ±1.8 kJ/mol)

NC(=O)C1C2C=CC21:

ion formed: atom; proton affinity (kJ/mol)
NC(=[OH+])C1C2C=CC21: O; 890

NC1C2C=CC12:

[NH3+]C1C2C=CC12: N; 912

O=C(O)C1C2C=CC21:

OC(=[OH+])C1C2C=CC21: O; 825

O=CC1C2C=CC12:

[OH+]=CC1C2C=CC12: O; 825

OCC1C2C=CC21:

[OH2+]CC1C2C=CC21: O; 799